Distorted molecules, calculated positions (pm), relaxed positions (pm), forces (nN, ±0.014) and work on the way back, half of force times distance (zJ). Atoms in the order of the SMILES, hydrogens last

## C=CC[C@H]1C=C[C@@H](F)C=C1

atom  x (pm)  y (pm)  z (pm)  x0 (pm)  y0 (pm)  z0 (pm)  Fx (nN)  Fy (nN)  Fz (nN)  work (zJ)
C1    162.5   -148.3  -261.1  152.7    -152.4   -253.1   -3.113   -9.623   2.058    43
C2    140.5   -197.2  -130.7  117.0    -183.9   -128.8   -5.020   2.826    -0.396   77
C3    125.7   -94.4   0.8     125.0    -90.7    -12.0    3.752    3.201    -10.713  73
C4    -27.0   -45.1   30.9    -13.4    -59.8    49.2     40.438   -34.349  41.316   905
C5    -0.3    -2.2    180.2   2.4      14.0     178.3    -1.668   6.521    -2.501   53
C6    -43.1   123.7   199.1   -55.3    131.0    205.0    -3.951   2.337    -0.316   32
C7    -141.6  199.5   107.1   -145.0   201.0    108.7    -3.550   -0.057   -1.789   5
F8    -90.8   332.3   76.6    -93.9    330.1    85.9     -0.408   -2.510   0.574    6
C9    -166.9  121.6   -23.4   -157.4   131.3    -22.3    0.387    3.118    -1.507   16
C10   -99.0   3.7     -34.0   -99.4    14.1     -48.4    -36.871  26.223   -42.287  448
H11   144.0   -224.6  -350.5  144.4    -223.6   -333.9   0.724    2.512    3.351    29
H12   180.8   -54.4   -295.3  191.6    -54.2    -276.9   1.667    4.285    -0.226   7
H13   66.5    -290.9  -117.0  77.9     -283.2   -108.4   3.896    2.629    -0.776   29
H14   205.8   -0.3    -38.6   172.3    2.9      -41.8    -4.559   -2.681   1.038    70
H15   200.0   -121.0  70.2    187.1    -135.6   66.0     -0.764   -1.812   3.363    11
H16   -66.6   -158.3  70.6    -60.6    -156.7   70.4     0.792    2.386    -2.095   4
H17   73.9    -28.2   252.9   66.3     -32.1    252.8    0.390    -2.216   -0.389   3
H18   -37.2   187.0   285.2   -38.9    180.3    299.9    1.434    -0.454   1.441    11
H19   -251.1  222.2   148.4   -243.5   217.5    153.1    4.073    -0.669   -0.080   17
H20   -222.1  180.4   -115.7  -217.2   181.1    -97.6    2.131    -3.094   4.246    43
H21   -106.7  -40.0   -160.0  -112.1   -31.2    -145.9   0.218    1.425    5.688    46

Sum of the work: 1929 zJ. Energy above the relaxed shape: 1662 zJ

## C/N=C(\Cc1ccncc1)[S@@](C)=O

atom  x (pm)  y (pm)  z (pm)  x0 (pm)  y0 (pm)  z0 (pm)  Fx (nN)  Fy (nN)  Fz (nN)  work (zJ)
C1    266.5   -73.7   75.8    265.6    -77.0    82.8     -3.307   -4.271   7.091    33
N2    147.8   -171.3  63.7    152.9    -165.4   59.2     -0.210   3.266    -3.984   18
C3    62.8    -141.1  -33.7   69.4     -141.3   -32.2    5.415    -1.652   4.099    21
C4    71.2    -29.8   -132.8  62.9     -29.7    -133.7   -3.336   0.133    -1.100   14
C5    -5.1    90.8    -73.2   -9.4     90.0     -76.8    -4.687   -1.987   -2.870   16
C6    -157.2  96.5    -77.3   -148.7   95.3     -74.7    11.619   0.224    0.491    50
C7    -206.3  209.3   -22.1   -210.6   206.3    -18.7    -6.629   -3.869   -0.691   19
N8    -145.9  304.2   34.0    -145.0   310.1    33.9     8.328    5.503    2.377    20
C9    -3.6    300.7   28.3    -11.8    304.4    30.6     -6.219   3.361    1.648    34
C10   65.3    199.4   -27.0   59.8     197.9    -22.8    -6.458   -1.239   0.034    19
S11   -66.3   -266.0  -45.0   -64.3    -266.0   -45.1    3.539    -1.322   1.742    3
C12   -135.3  -224.2  108.5   -140.0   -226.4   113.3    1.225    -5.666   3.875    13
O13   -157.8  -220.4  -144.8  -157.5   -220.2   -151.4   -3.673   1.320    -4.031   13
H14   354.9   -133.0  106.7   352.1    -137.7   108.3    -0.920   0.704    -0.458   -1
H15   283.8   -15.2   -4.5    290.4    -12.7    -1.7     0.887    2.680    -4.259   0
H16   233.9   -9.6    163.6   242.5    -14.1    168.8    1.151    -0.880   -1.536   3
H17   170.5   -2.3    -170.2  163.7    -2.1     -164.0   -0.305   -0.377   0.746    3
H18   11.0    -67.2   -219.2  8.6      -66.7    -220.6   0.727    0.723    0.577    -1
H19   -207.1  14.2    -113.1  -206.7   13.9     -116.0   -2.123   -2.409   -1.279   2
H20   -314.7  207.2   -11.9   -318.6   212.4    -16.3    -0.285   0.863    -0.217   3
H21   45.4    387.6   73.5    40.6     389.4    72.6     -0.377   -0.664   -0.307   0
H22   162.5   204.2   -18.2   168.0    200.3    -22.6    8.038    -0.252   -0.053   23
H23   -62.6   -241.1  191.8   -66.1    -243.5   191.0    -0.616   0.293    -1.386   1
H24   -168.3  -129.5  108.7   -173.3   -122.9   111.9    -1.748   5.600    -0.160   23
H25   -219.2  -291.2  128.0   -224.6   -293.8   124.6    -0.038   -0.081   -0.351   1

Sum of the work: 331 zJ. Energy above the relaxed shape: 331 zJ

## C=C[C@@H](S/C=C/S)C(=O)OC

atom  x (pm)  y (pm)  z (pm)  x0 (pm)  y0 (pm)  z0 (pm)  Fx (nN)  Fy (nN)  Fz (nN)  work (zJ)
C1    31.3    293.4   49.2    31.2     296.9    48.7     0.459    1.738    -0.255   3
C2    7.1     162.8   53.6    9.7      165.7    53.4     -0.545   0.001    2.010    -1
C3    2.6     80.2    -70.5   4.9      79.7     -68.4    0.606    -2.008   3.555    5
S4    146.4   -31.5   -77.9   149.2    -33.0    -80.9    1.442    -1.479   0.688    2
C5    145.6   -123.1  81.9    139.8    -116.4   72.9     -18.037  3.212    -11.053  113
C6    246.9   -129.4  146.2   249.8    -133.1   147.0    11.074   -4.281   10.491   28
S7    245.4   -245.2  283.4   250.7    -241.5   285.1    2.842    2.069    1.854    13
C8    -115.2  -9.9    -70.7   -119.3   -6.0     -73.6    -4.882   -1.031   -0.893   9
O9    -169.4  -65.0   23.9    -167.5   -62.3    21.6     2.065    0.985    -1.559   5
O10   -171.3  -17.9   -197.0  -167.7   -14.2    -198.0   8.313    6.075    1.601    25
C11   -273.8  -92.3   -219.8  -280.5   -101.5   -212.2   -6.961   -10.008  6.811    95
H12   43.5    343.2   -49.2   46.0     348.2    -45.4    0.032    -0.402   1.385    2
H13   42.2    355.2   141.0   35.1     356.1    138.9    -0.353   -0.919   -1.401   2
H14   -12.2   114.9   153.6   -5.3     115.0    147.9    0.511    0.385    -2.185   8
H15   17.7    135.6   -158.7  11.2     139.4    -159.3   -0.553   1.167    -1.683   5
H16   36.5    -157.3  103.7   44.5     -160.0   100.6    3.696    0.371    0.038    14
H17   341.1   -93.7   121.6   343.5    -86.9    119.3    2.232    1.392    -0.831   8
H18   347.8   -178.3  360.2   347.7    -178.9   352.5    -2.440   -1.626   -1.704   7
H19   -311.1  -91.9   -314.4  -307.9   -96.5    -316.8   -0.367   0.334    -4.573   4
H20   -256.8  -203.8  -181.6  -252.9   -202.9   -184.2   0.075    2.805    -2.051   4
H21   -362.9  -76.0   -154.6  -362.3   -67.9    -149.0   0.791    1.216    -0.243   4

Sum of the work: 357 zJ. Energy above the relaxed shape: 344 zJ

## N=C(CC=O)c1ccc(Cl)cc1

atom  x (pm)  y (pm)  z (pm)  x0 (pm)  y0 (pm)  z0 (pm)  Fx (nN)  Fy (nN)  Fz (nN)  work (zJ)
N1    -194.9  -165.9  -27.1   -194.9   -165.9   -27.1    0.025    0.014    0.007    0
C2    -123.0  -63.5   -52.8   -123.0   -63.5    -52.8    -0.031   -0.023   -0.016   0
C3    -185.8  45.0    -137.3  -185.8   45.0     -137.3   -0.031   -0.021   0.029    0
C4    -264.2  138.8   -48.3   -264.2   138.8    -48.3    -0.015   -0.047   -0.016   0
O5    -240.0  256.2   -36.2   -240.0   256.2    -36.2    0.028    0.070    0.009    0
C6    14.5    -40.5   -1.3    14.5     -40.5    -1.3     0.002    -0.041   0.002    0
C7    97.2    -148.8  29.7    97.2     -148.8   29.7     -0.089   0.167    -0.036   0
C8    224.7   -129.1  80.2    224.7    -129.1   80.2     -6.182   8.150    -2.166   0
C9    270.0   0.7     100.6   270.0    0.7      100.6    -0.175   0.128    -0.071   0
Cl10  428.9   26.1    163.7   428.9    26.1     163.7    -0.008   -0.023   -0.001   0
C11   190.2   110.1   70.0    190.2    110.1    70.0     0.070    0.005    0.027    0
C12   63.2    89.0    18.0    63.2     89.0     18.0     -0.006   -0.050   -0.007   0
H13   -146.1  -229.5  35.9    -146.1   -229.5   35.9     -0.008   0.008    -0.003   0
H14   -112.7  101.9   -194.0  -112.7   101.9    -194.0   0.025    0.020    -0.026   0
H15   -256.5  -3.8    -204.4  -256.5   -3.8     -204.4   0.000    0.003    0.001    0
H16   -346.4  91.3    7.7     -346.4   91.3     7.7      -0.013   -0.020   0.004    0
H17   62.8    -249.9  11.9    62.8     -249.9   11.9     0.007    0.001    0.001    0
H18   281.4   -202.7  100.1   289.1    -212.8   102.8    6.415    -8.385   2.260    70
H19   227.4   210.1   86.3    227.4    210.1    86.3     -0.004   0.016    -0.001   0
H20   1.6     174.6   -5.7    1.6      174.6    -5.7     -0.013   0.027    -0.002   0

Sum of the work: 70 zJ. Energy above the relaxed shape: 62 zJ